Calculated positions (Å) and forces (eV/Å, ±0.009), distorted molecules. Atoms in the order of the SMILES, hydrogens last

## CC(C)(C)[C@H](C=O)CCF

Energy above the relaxed shape: 9.64 eV

Positions:
C1 -1.73 0.86 0.27
C2 -0.44 0.56 -0.61
C3 0.23 1.73 -0.44
C4 -0.80 0.29 -2.03
C5 0.21 -0.49 -0.19
C6 -0.22 -1.76 -0.49
O7 -0.69 -2.47 0.63
C8 0.79 -0.40 1.35
C9 1.87 -1.35 1.86
F10 3.07 -0.94 1.00
H11 -1.30 1.08 1.34
H12 -2.33 1.45 -0.24
H13 -2.33 -0.02 0.48
H14 1.20 1.75 -1.38
H15 0.71 2.44 0.47
H16 -0.21 2.86 -1.17
H17 -1.78 -0.49 -2.14
H18 -1.49 1.18 -2.49
H19 0.04 0.01 -2.55
H20 1.39 -0.60 -0.48
H21 -0.53 -2.20 -1.35
H22 1.27 0.79 1.47
H23 -0.23 -0.48 2.09
H24 2.13 -1.40 2.95
H25 1.48 -2.40 1.66

Forces:
C1 3.21 -4.60 3.96
C2 -8.16 3.09 -1.23
C3 7.58 12.51 -4.76
C4 -7.89 1.54 -0.92
C5 11.29 -5.25 5.78
C6 -4.67 -5.63 9.32
O7 2.41 2.41 -5.73
C8 -2.45 3.41 2.76
C9 -0.13 -0.54 -1.93
F10 -2.03 -1.48 1.98
H11 -1.32 0.68 -2.27
H12 -2.42 3.65 -1.68
H13 0.11 -0.45 -0.28
H14 -1.93 -0.32 3.01
H15 -1.69 -3.05 -2.01
H16 0.21 -3.40 2.20
H17 3.18 1.28 0.51
H18 2.53 -1.52 0.76
H19 1.67 -0.58 -1.86
H20 -2.09 0.82 -1.00
H21 -0.20 -1.12 -3.08
H22 -1.54 -3.66 -0.25
H23 3.05 0.16 -1.71
H24 0.03 1.06 -1.15
H25 1.25 0.99 -0.44

## O[C@H]1CCC=C[C@@H]1CCl

Energy above the relaxed shape: 1.90 eV

Positions:
O1 1.25 1.80 0.61
C2 0.69 0.55 0.54
C3 -0.42 0.35 1.59
C4 -1.06 -1.01 1.38
C5 -1.37 -1.27 -0.01
C6 -0.87 -0.72 -0.97
C7 0.09 0.50 -0.84
C8 1.20 0.54 -1.93
Cl9 2.17 -0.94 -1.92
H10 1.64 1.83 1.54
H11 1.42 -0.21 0.61
H12 -1.16 1.03 1.40
H13 -0.08 0.48 2.45
H14 -0.40 -1.88 1.80
H15 -1.99 -1.12 2.09
H16 -1.99 -2.16 -0.28
H17 -1.08 -0.96 -2.03
H18 -0.44 1.37 -1.03
H19 1.86 1.32 -1.80
H20 0.68 0.57 -2.93

Forces:
O1 1.99 1.53 3.13
C2 -2.40 -0.40 -0.54
C3 -0.87 -2.83 -7.72
C4 -0.33 -1.60 3.82
C5 -4.35 -5.96 4.59
C6 4.56 5.76 -7.64
C7 1.03 -2.44 -0.57
C8 -3.21 -2.25 -1.09
Cl9 0.29 -0.35 -0.02
H10 -0.61 0.50 -2.13
H11 0.93 -1.00 0.28
H12 -1.78 2.08 -0.47
H13 2.98 0.97 7.72
H14 -0.74 1.36 -0.76
H15 1.35 0.29 -1.45
H16 0.20 0.72 0.80
H17 -0.03 -0.19 0.69
H18 -1.17 1.76 -0.06
H19 1.30 1.91 0.28
H20 0.88 0.15 1.14

## C=C(C)N(C(=O)O)c1ccc(F)cc1

Energy above the relaxed shape: 5.64 eV

Positions:
C1 -2.08 0.12 -1.16
C2 -1.27 1.22 -0.56
C3 -1.82 2.44 -0.41
N4 0.06 0.89 -0.01
C5 1.01 1.89 0.14
O6 0.78 3.15 -0.24
O7 2.08 1.56 0.64
C8 0.45 -0.45 0.15
C9 -0.14 -1.21 1.17
C10 0.31 -2.61 1.46
C11 1.21 -3.04 0.55
F12 1.41 -4.41 0.67
C13 1.59 -2.42 -0.59
C14 1.19 -1.14 -0.85
H15 -2.92 0.40 -1.39
H16 -1.48 -0.60 -1.34
H17 -1.40 3.27 -0.83
H18 -1.84 2.70 0.73
H19 -3.11 2.45 -0.44
H20 2.61 2.21 0.85
H21 -0.75 -0.57 2.00
H22 -0.03 -2.98 2.37
H23 2.33 -2.97 -1.29
H24 1.56 -0.51 -1.76

Forces:
C1 9.52 6.62 6.17
C2 -0.17 -9.14 -2.59
C3 -7.09 4.16 5.43
N4 -0.48 1.97 -0.74
C5 -6.06 7.15 -4.10
O6 0.98 -5.52 1.74
O7 0.15 -8.06 0.76
C8 -1.13 -2.04 -0.53
C9 0.58 0.08 3.17
C10 -1.32 6.29 -1.45
C11 -1.41 -3.98 1.03
F12 1.04 0.93 -0.35
C13 2.79 -0.96 -2.90
C14 0.85 2.75 -0.76
H15 -8.91 2.17 -2.87
H16 2.77 -5.89 -1.52
H17 0.94 1.91 -1.44
H18 0.61 -0.16 -1.52
H19 3.64 -0.31 -0.87
H20 4.16 5.84 1.43
H21 1.29 -1.90 -2.18
H22 -0.31 -1.44 1.06
H23 -1.70 1.01 1.29
H24 -0.73 -1.48 1.76